## Computed reaction thermochemistry (gas phase, 298.15 K, ±4 kJ/mol)

| reaction | type | reaction enthalpy (kJ/mol) |
| --- | --- | --- |
| Cc1ccc(-c2ccc(N(C)C)cc2)cc1 + ClCl = CN(C)c1ccc(-c2ccc(CCl)cc2)cc1 + Cl | chlorination of a saturated carbon | -115.4 |